## Tautomers, computed (gas phase, 298.15 K, ±3 kJ/mol)

| tautomer A | tautomer B | ΔH (A to B) (kJ/mol) | ΔG (A to B) (kJ/mol) |
| --- | --- | --- | --- |
| C#Cc1cccc(S(=O)(=O)NC=[N+]([O-])O)c1 | C#Cc1cccc(S(=O)(=O)NC[N+](=O)[O-])c1 | -49.4 | -47.9 |
| C=CCNS(=O)(=O)c1cccc(C(=C)O)c1 | C=CCNS(=O)(=O)c1cccc(C(C)=O)c1 | -49.6 | -51.2 |
| C=CCNS(=O)(=O)c1cccc(C(=N)O)c1 | C=CCNS(=O)(=O)c1cccc(C(N)=O)c1 | -49.7 | -50.9 |